Calculated vibrations of C=C(/C=C\B(O)O)C(=O)O, C5H7BO4 (gas phase, harmonic)

Vibrational wavenumbers, cm⁻¹: 33, 46, 59, 160, 184, 232, 296, 359, 390, 442, 502, 549, 558, 566, 607, 634, 692, 725, 754, 811, 834, 862, 960, 984, 1026, 1033, 1044, 1135, 1215, 1259, 1326, 1394, 1421, 1448, 1467, 1662, 1666, 1798, 3144, 3163, 3170, 3264, 3780, 3855, 3861
Zero-point energy: 331 kJ/mol
Entropy at 298.15 K (vibrations below 60 cm^-1 counted as 60): 419.7 J/(mol K)
Rotational constants (GHz): 2.930, 0.683, 0.614